**Bond strengths (calculated, gas phase, 298.15 K, machine-learned potential, ±0.6 kcal/mol)**

**C=CN1CCC(C(F)(F)F)C1**

{"bond": "C-F", "radicals_formed": "C=CN1CCC([C](F)F)C1 + fluorine atom, [F]", "bond_dissociation_enthalpy_kcal_per_mol": 127.8}
{"bond": "C-H", "radicals_formed": "[CH]=CN1CCC(C(F)(F)F)C1 + hydrogen atom, [H]", "bond_dissociation_enthalpy_kcal_per_mol": 114.1}
{"bond": "C-H", "radicals_formed": "C=[C]N1CCC(C(F)(F)F)C1 + hydrogen atom, [H]", "bond_dissociation_enthalpy_kcal_per_mol": 107.2}
{"bond": "C-H", "radicals_formed": "C=CN1C[CH]C(C(F)(F)F)C1 + hydrogen atom, [H]", "bond_dissociation_enthalpy_kcal_per_mol": 98.8}
{"bond": "C-H", "radicals_formed": "C=CN1CC[C](C(F)(F)F)C1 + hydrogen atom, [H]", "bond_dissociation_enthalpy_kcal_per_mol": 98.7}
{"bond": "C-C", "radicals_formed": "C=CN1C[CH]CC1 + F[C](F)F", "bond_dissociation_enthalpy_kcal_per_mol": 98.5}
{"bond": "C-N", "radicals_formed": "vinyl radical, [CH]=C + FC(F)(F)C1CC[N]C1", "bond_dissociation_enthalpy_kcal_per_mol": 94.8}
{"bond": "C-H", "radicals_formed": "C=CN1[CH]CC(C(F)(F)F)C1 + hydrogen atom, [H]", "bond_dissociation_enthalpy_kcal_per_mol": 89.5}
{"bond": "C-H", "radicals_formed": "C=CN1[CH]C(C(F)(F)F)CC1 + hydrogen atom, [H]", "bond_dissociation_enthalpy_kcal_per_mol": 88.2}

**NCc1csc(OCCNS(=O)(=O)c2ccccn2)n1**

{"bond": "C-H", "radicals_formed": "NCc1[c]sc(OCCNS(=O)(=O)c2ccccn2)n1 + hydrogen atom, [H]", "bond_dissociation_enthalpy_kcal_per_mol": 118.9}
{"bond": "C-H", "radicals_formed": "NCc1csc(OCCNS(=O)(=O)c2[c]cccn2)n1 + hydrogen atom, [H]", "bond_dissociation_enthalpy_kcal_per_mol": 115.5}
{"bond": "C-H", "radicals_formed": "NCc1csc(OCCNS(=O)(=O)c2cc[c]cn2)n1 + hydrogen atom, [H]", "bond_dissociation_enthalpy_kcal_per_mol": 113.8}
{"bond": "C-H", "radicals_formed": "NCc1csc(OCCNS(=O)(=O)c2c[c]ccn2)n1 + hydrogen atom, [H]", "bond_dissociation_enthalpy_kcal_per_mol": 112.4}
{"bond": "C-H", "radicals_formed": "NCc1csc(OCCNS(=O)(=O)c2ccc[c]n2)n1 + hydrogen atom, [H]", "bond_dissociation_enthalpy_kcal_per_mol": 108.4}
{"bond": "C-O", "radicals_formed": "NCc1cs[c]n1 + [O]CCNS(=O)(=O)c1ccccn1", "bond_dissociation_enthalpy_kcal_per_mol": 106.1}
{"bond": "N-H", "radicals_formed": "NCc1csc(OCC[N]S(=O)(=O)c2ccccn2)n1 + hydrogen atom, [H]", "bond_dissociation_enthalpy_kcal_per_mol": 104.7}
{"bond": "N-H", "radicals_formed": "[NH]Cc1csc(OCCNS(=O)(=O)c2ccccn2)n1 + hydrogen atom, [H]", "bond_dissociation_enthalpy_kcal_per_mol": 100.6}
{"bond": "C-H", "radicals_formed": "NCc1csc(O[CH]CNS(=O)(=O)c2ccccn2)n1 + hydrogen atom, [H]", "bond_dissociation_enthalpy_kcal_per_mol": 99.9}
{"bond": "C-C", "radicals_formed": "[CH2]N + O=S(=O)(NCCOc1n[c]cs1)c1ccccn1", "bond_dissociation_enthalpy_kcal_per_mol": 99.2}
{"bond": "C-N", "radicals_formed": "[CH2]COc1nc(CN)cs1 + [NH]S(=O)(=O)c1ccccn1", "bond_dissociation_enthalpy_kcal_per_mol": 94.6}
{"bond": "C-H", "radicals_formed": "NCc1csc(OC[CH]NS(=O)(=O)c2ccccn2)n1 + hydrogen atom, [H]", "bond_dissociation_enthalpy_kcal_per_mol": 90.8}
{"bond": "C-C", "radicals_formed": "[CH2]Oc1nc(CN)cs1 + [CH2]NS(=O)(=O)c1ccccn1", "bond_dissociation_enthalpy_kcal_per_mol": 88.0}
{"bond": "C-S", "radicals_formed": "NCc1csc(OCCN[S](=O)=O)n1 + [c]1ccccn1", "bond_dissociation_enthalpy_kcal_per_mol": 79.4}
{"bond": "C-H", "radicals_formed": "N[CH]c1csc(OCCNS(=O)(=O)c2ccccn2)n1 + hydrogen atom, [H]", "bond_dissociation_enthalpy_kcal_per_mol": 79.1}
{"bond": "N-S", "radicals_formed": "[NH]CCOc1nc(CN)cs1 + O=[S](=O)c1ccccn1", "bond_dissociation_enthalpy_kcal_per_mol": 79.0}
{"bond": "C-N", "radicals_formed": "amino radical, [NH2] + [CH2]c1csc(OCCNS(=O)(=O)c2ccccn2)n1", "bond_dissociation_enthalpy_kcal_per_mol": 73.4}
{"bond": "C-O", "radicals_formed": "NCc1csc([O])n1 + [CH2]CNS(=O)(=O)c1ccccn1", "bond_dissociation_enthalpy_kcal_per_mol": 61.2}